Conformers, calculated (isolated molecules, atoms numbered as in the SMILES, hydrogens last, machine-learned potential, ±0.1 kcal/mol)

**CN(CO)c1nncs1**

conformer,shape,relative energy (kcal/mol)
1,C1-N2-C3-O4 78°; N2-C3-O4-H15 73°; C1-N2-C5-N6 -150°; hydrogen bond O4-H···N6 2.29 Å,0.00
2,C1-N2-C3-O4 68°; N2-C3-O4-H15 70°; C1-N2-C5-N6 10°,2.64
3,C1-N2-C3-O4 72°; N2-C3-O4-H15 178°; C1-N2-C5-N6 13°,4.52

**CN(COC(=O)Oc1nnno1)C[Si](C)(C)C**

conformer,shape,relative energy (kcal/mol)
1,C1-N2-C3-O4 -70°; N2-C3-O4-C5 -165°; C3-O4-C5-O6 -3°; O4-C5-O7-C8 -180°; C5-O7-C8-N9 106°,0.00
2,C1-N2-C3-O4 -70°; N2-C3-O4-C5 -167°; C3-O4-C5-O6 -2°; O4-C5-O7-C8 -177°; C5-O7-C8-N9 -110°,0.02
3,C1-N2-C3-O4 -70°; N2-C3-O4-C5 -168°; C3-O4-C5-O6 -4°; O4-C5-O7-C8 -7°; C5-O7-C8-N9 109°,0.56
4,C1-N2-C3-O4 66°; N2-C3-O4-C5 177°; C3-O4-C5-O6 1°; O4-C5-O7-C8 -178°; C5-O7-C8-N9 -108°,1.40
5,C1-N2-C3-O4 67°; N2-C3-O4-C5 -158°; C3-O4-C5-O6 -7°; O4-C5-O7-C8 -33°; C5-O7-C8-N9 -31°,2.18

**CN(COC(=O)c1[nH]ccc1C(N)=O)c1cncc2ncnnc12**

conformer,shape,relative energy (kcal/mol)
1,C1-N2-C3-O4 -65°; N2-C3-O4-C5 126°; C3-O4-C5-O6 19°; O4-C5-C7-N8 13°; C10-C11-C12-N13 174°; hydrogen bond N8-H···N23 2.10 Å; hydrogen bond N13-H···O6 1.86 Å,0.00
2,C1-N2-C3-O4 67°; N2-C3-O4-C5 176°; C3-O4-C5-O6 2°; O4-C5-C7-N8 0°; C10-C11-C12-N13 180°; hydrogen bond N8-H···N23 2.29 Å; hydrogen bond N13-H···O6 1.85 Å,0.03
3,C1-N2-C3-O4 -75°; N2-C3-O4-C5 169°; C3-O4-C5-O6 -3°; O4-C5-C7-N8 176°; C10-C11-C12-N13 173°,1.16
4,C1-N2-C3-O4 76°; N2-C3-O4-C5 -174°; C3-O4-C5-O6 -1°; O4-C5-C7-N8 -180°; C10-C11-C12-N13 -174°,2.94
5,C1-N2-C3-O4 -66°; N2-C3-O4-C5 -93°; C3-O4-C5-O6 -4°; O4-C5-C7-N8 0°; C10-C11-C12-N13 -179°; hydrogen bond N13-H···O6 1.86 Å,3.33

**CN(COC(=O)c1cccnc1)[C@@]1([N+](=O)[O-])C[C@@H]2CCN[C@@H]2C1**

conformer,shape,relative energy (kcal/mol)
1,C1-N2-C3-O4 -73°; N2-C3-O4-C5 -82°; C3-O4-C5-O6 -5°; O4-C5-C7-C8 176°; C1-N2-C13-N14 -64°,0.00
2,C1-N2-C3-O4 -67°; N2-C3-O4-C5 -168°; C3-O4-C5-O6 -7°; O4-C5-C7-C8 -12°; C1-N2-C13-N14 77°,0.60
3,C1-N2-C3-O4 -98°; N2-C3-O4-C5 82°; C3-O4-C5-O6 8°; O4-C5-C7-C8 5°; C1-N2-C13-N14 72°,1.14
4,C1-N2-C3-O4 77°; N2-C3-O4-C5 -180°; C3-O4-C5-O6 -1°; O4-C5-C7-C8 2°; C1-N2-C13-N14 62°; hydrogen bond N21-H···O16 2.20 Å,1.67

**CN(COC(=O)c1cccnc1)[C@@]1([N+](=O)[O-])C[C@H]2CCN[C@@H]2C1**

conformer,shape,relative energy (kcal/mol)
1,C1-N2-C3-O4 -72°; N2-C3-O4-C5 106°; C3-O4-C5-O6 8°; O4-C5-C7-C8 9°; C1-N2-C13-N14 64°,0.00
2,C1-N2-C3-O4 -78°; N2-C3-O4-C5 -81°; C3-O4-C5-O6 -7°; O4-C5-C7-C8 179°; C1-N2-C13-N14 -68°,0.21
3,C1-N2-C3-O4 65°; N2-C3-O4-C5 174°; C3-O4-C5-O6 5°; O4-C5-C7-C8 10°; C1-N2-C13-N14 -74°,0.85
4,C1-N2-C3-O4 60°; N2-C3-O4-C5 166°; C3-O4-C5-O6 6°; O4-C5-C7-C8 -171°; C1-N2-C13-N14 -75°,1.16

**CN(COC(=O)c1cccnc1)c1c(C(F)F)cnnc1NO**

conformer,shape,relative energy (kcal/mol)
1,C1-N2-C3-O4 -73°; N2-C3-O4-C5 172°; C3-O4-C5-O6 -4°; O4-C5-C7-C8 -14°; C1-N2-C13-C14 -127°; hydrogen bond O23-H···N20 1.89 Å,0.00
2,C1-N2-C3-O4 72°; N2-C3-O4-C5 69°; C3-O4-C5-O6 0°; O4-C5-C7-C8 177°; C1-N2-C13-C14 110°; hydrogen bond O23-H···N20 1.90 Å,1.43
3,C1-N2-C3-O4 79°; N2-C3-O4-C5 -176°; C3-O4-C5-O6 0°; O4-C5-C7-C8 180°; C1-N2-C13-C14 34°; hydrogen bond O23-H···N20 1.89 Å,2.13
4,C1-N2-C3-O4 -118°; N2-C3-O4-C5 77°; C3-O4-C5-O6 3°; O4-C5-C7-C8 -179°; C1-N2-C13-C14 90°; hydrogen bond O23-H···N20 1.89 Å,2.80